Reaction enthalpies from bond strengths (calculated, isolated molecules, 298.15 K, bond dissociation enthalpies in kJ/mol, from a machine-learned potential, ±2 kJ/mol):

O=C(O)CCCCO + hydrogen peroxide (OO) -> water (O) + O=C(O)CCCCOO
Broken: H-O in O=C(O)CCCCO 445, O-O in hydrogen peroxide (OO) 210
Formed: H-O in water (O) 496, O-O in O=C(O)CCCCOO 182
ΔH = 655 - 678 = -23 kJ/mol